## Computed conformers (gas phase, atoms numbered as in the SMILES, hydrogens last, from a machine-learned potential, ±0.4 kJ/mol)

### CCO[C@@]1(Oc2nccnn2)[C@@H](CO)OO[C@H]1[P@](C)CC#N

conformer,shape,ΔE (kJ/mol)
1,C1-C2-O3-C4 163°; C2-O3-C4-O5 47°; O3-C4-O5-C6 60°; C4-O5-C6-N7 12°; C4-C12-C13-O14 54°; hydrogen bond O14-H···O3 2.00 Å,0.00
2,C1-C2-O3-C4 176°; C2-O3-C4-O5 48°; O3-C4-O5-C6 -91°; C4-O5-C6-N7 7°; C4-C12-C13-O14 65°; hydrogen bond O14-H···O3 1.97 Å,1.99
3,C1-C2-O3-C4 58°; C2-O3-C4-O5 31°; O3-C4-O5-C6 65°; C4-O5-C6-N7 -178°; C4-C12-C13-O14 54°; hydrogen bond O14-H···O3 2.01 Å,4.48
4,C1-C2-O3-C4 150°; C2-O3-C4-O5 -48°; O3-C4-O5-C6 -52°; C4-O5-C6-N7 -18°; C4-C12-C13-O14 -90°,16.11
5,C1-C2-O3-C4 61°; C2-O3-C4-O5 22°; O3-C4-O5-C6 71°; C4-O5-C6-N7 -2°; C4-C12-C13-O14 -175°,18.23

### CCO[C@@]1(Oc2nccnn2)[C@H](CO)OO[C@@H]1[P@](C)CC#N

conformer,shape,ΔE (kJ/mol)
1,C1-C2-O3-C4 -84°; C2-O3-C4-O5 67°; O3-C4-O5-C6 52°; C4-O5-C6-N7 15°; C4-C12-C13-O14 -171°,0.00
2,C1-C2-O3-C4 178°; C2-O3-C4-O5 57°; O3-C4-O5-C6 49°; C4-O5-C6-N7 -157°; C4-C12-C13-O14 -53°,5.79
3,C1-C2-O3-C4 -165°; C2-O3-C4-O5 -73°; O3-C4-O5-C6 79°; C4-O5-C6-N7 -174°; C4-C12-C13-O14 -165°,6.53
4,C1-C2-O3-C4 171°; C2-O3-C4-O5 -51°; O3-C4-O5-C6 -58°; C4-O5-C6-N7 -139°; C4-C12-C13-O14 -64°; hydrogen bond O14-H···O16 2.30 Å,8.20
5,C1-C2-O3-C4 116°; C2-O3-C4-O5 -166°; O3-C4-O5-C6 51°; C4-O5-C6-N7 -155°; C4-C12-C13-O14 177°,13.77

### c1ccc(Cc2cc(-c3ccccc3)[nH]n2)cc1

conformer,shape,ΔE (kJ/mol)
1,C3-C4-C5-C6 -109°; C4-C5-C6-C7 56°; C7-C8-C9-C10 152°,0.00
2,C3-C4-C5-C6 -125°; C4-C5-C6-C7 67°; C7-C8-C9-C10 -153°,0.05
3,C3-C4-C5-C6 -124°; C4-C5-C6-C7 69°; C7-C8-C9-C10 -149°,0.13
4,C3-C4-C5-C6 111°; C4-C5-C6-C7 -58°; C7-C8-C9-C10 152°,0.28

### OCc1cocn1

conformer,shape,ΔE (kJ/mol)
1,H8-O1-C2-C3 49°; O1-C2-C3-C4 123°,0.00
2,H8-O1-C2-C3 180°; O1-C2-C3-C4 0°,4.01

### FC(F)(F)CSCOC(F)(F)F

conformer,shape,ΔE (kJ/mol)
1,F1-C2-C5-S6 -60°; C2-C5-S6-C7 85°; C5-S6-C7-O8 67°; S6-C7-O8-C9 -165°; C7-O8-C9-F10 -57°,0.00
2,F1-C2-C5-S6 61°; C2-C5-S6-C7 -85°; C5-S6-C7-O8 -66°; S6-C7-O8-C9 171°; C7-O8-C9-F10 58°,0.11
3,F1-C2-C5-S6 176°; C2-C5-S6-C7 98°; C5-S6-C7-O8 -79°; S6-C7-O8-C9 167°; C7-O8-C9-F10 -63°,8.61
4,F1-C2-C5-S6 -172°; C2-C5-S6-C7 -73°; C5-S6-C7-O8 92°; S6-C7-O8-C9 -177°; C7-O8-C9-F10 -180°,8.69
5,F1-C2-C5-S6 -64°; C2-C5-S6-C7 165°; C5-S6-C7-O8 68°; S6-C7-O8-C9 -169°; C7-O8-C9-F10 63°,9.30

### O=C(N[C@@]1(COc2ncns2)CCN1)[C@@H]1OC[C@@H]2CCCN[C@@H]2S1

conformer,shape,ΔE (kJ/mol)
1,O1-C2-N3-C4 15°; C2-N3-C4-C5 -80°; N3-C4-C5-O6 179°; C4-C5-O6-C7 97°; C5-O6-C7-N8 -169°; C2 on C15 axial; C19 on C18 equatorial; N22 on C23 axial; C17 on C18 axial; S24 on C23 equatorial,0.00
2,O1-C2-N3-C4 -19°; C2-N3-C4-C5 73°; N3-C4-C5-O6 -180°; C4-C5-O6-C7 -174°; C5-O6-C7-N8 2°; C2 on C15 axial; C19 on C18 equatorial; N22 on C23 axial; C17 on C18 axial; S24 on C23 equatorial,4.83
3,O1-C2-N3-C4 14°; C2-N3-C4-C5 -81°; N3-C4-C5-O6 174°; C4-C5-O6-C7 94°; C5-O6-C7-N8 -6°; hydrogen bond N14-H···N8 2.28 Å,9.94
4,O1-C2-N3-C4 7°; C2-N3-C4-C5 70°; N3-C4-C5-O6 59°; C4-C5-O6-C7 -176°; C5-O6-C7-N8 -179°,26.09
5,O1-C2-N3-C4 3°; C2-N3-C4-C5 66°; N3-C4-C5-O6 30°; C4-C5-O6-C7 70°; C5-O6-C7-N8 0°; hydrogen bond N22-H···O1 2.16 Å,28.01